Effects of one substituent, computed (isolated molecules, 298.15 K, ±0.02 eV)

**Bond dissociation enthalpy**

| substituent | molecule | product | bond dissociation enthalpy (eV) |
| --- | --- | --- | --- |
| aminomethyl | NCCOC(=O)NCC(N)=O | NCCOC(=O)N[CH]C(N)=O + [H] | 3.667 |
| amino | NCOC(=O)NCC(N)=O | NCOC(=O)N[CH]C(N)=O + [H] | 3.675 |
| H | COC(=O)NCC(N)=O | COC(=O)N[CH]C(N)=O + [H] | 3.679 |
| phenyl | NC(=O)CNC(=O)OCc1ccccc1 | NC(=O)[CH]NC(=O)OCc1ccccc1 + [H] | 3.691 |
| ethynyl | C#CCOC(=O)NCC(N)=O | C#CCOC(=O)N[CH]C(N)=O + [H] | 3.696 |
| cyano | N#CCOC(=O)NCC(N)=O | N#CCOC(=O)N[CH]C(N)=O + [H] | 3.704 |
| methoxycarbonyl | COC(=O)COC(=O)NCC(N)=O | COC(=O)COC(=O)N[CH]C(N)=O + [H] | 3.718 |
| methoxy | COCOC(=O)NCC(N)=O | COCOC(=O)N[CH]C(N)=O + [H] | 3.730 |
| methylthio | CSCOC(=O)NCC(N)=O | CSCOC(=O)N[CH]C(N)=O + [H] | 3.778 |
| chloro | NC(=O)CNC(=O)OCCl | NC(=O)[CH]NC(=O)OCCl + [H] | 3.789 |
| methylsulfonyl | CS(=O)(=O)COC(=O)NCC(N)=O | CS(=O)(=O)COC(=O)N[CH]C(N)=O + [H] | 3.812 |
| benzyl | NC(=O)CNC(=O)OCCc1ccccc1 | NC(=O)[CH]NC(=O)OCCc1ccccc1 + [H] | 3.960 |

| substituent | molecule | product | bond dissociation enthalpy (eV) |
| --- | --- | --- | --- |
| cyclopropyl | O=C(NCCc1ccccc1)NCC1CC1 | O=C(N[CH]Cc1ccccc1)NCC1CC1 + [H] | 4.059 |
| methoxy | COCNC(=O)NCCc1ccccc1 | COCNC(=O)N[CH]Cc1ccccc1 + [H] | 4.092 |
| fluoro | O=C(NCF)NCCc1ccccc1 | O=C(N[CH]Cc1ccccc1)NCF + [H] | 4.094 |
| hydroxy | O=C(NCO)NCCc1ccccc1 | O=C(N[CH]Cc1ccccc1)NCO + [H] | 4.094 |
| tert-butyl | CC(C)(C)CNC(=O)NCCc1ccccc1 | CC(C)(C)CNC(=O)N[CH]Cc1ccccc1 + [H] | 4.094 |
| methyl | CCNC(=O)NCCc1ccccc1 | CCNC(=O)N[CH]Cc1ccccc1 + [H] | 4.095 |
| bromo | O=C(NCBr)NCCc1ccccc1 | O=C(N[CH]Cc1ccccc1)NCBr + [H] | 4.101 |
| methylthio | CSCNC(=O)NCCc1ccccc1 | CSCNC(=O)N[CH]Cc1ccccc1 + [H] | 4.123 |
| acetamido | CC(=O)NCNC(=O)NCCc1ccccc1 | CC(=O)NCNC(=O)N[CH]Cc1ccccc1 + [H] | 4.132 |
| carbamoyl | NC(=O)CNC(=O)NCCc1ccccc1 | NC(=O)CNC(=O)N[CH]Cc1ccccc1 + [H] | 4.141 |
| trifluoromethyl | O=C(NCCc1ccccc1)NCC(F)(F)F | O=C(N[CH]Cc1ccccc1)NCC(F)(F)F + [H] | 4.144 |
| cyano | N#CCNC(=O)NCCc1ccccc1 | N#CCNC(=O)N[CH]Cc1ccccc1 + [H] | 4.156 |

**Proton affinity**

| substituent | molecule | product | proton affinity (eV) |
| --- | --- | --- | --- |
| trifluoromethyl | FC(F)(F)C1CCCO1 | FC(F)(F)C1CCC[OH+]1 | 8.067 |
| chloro | ClC1CCCO1 | ClC1CCC[OH+]1 | 8.144 |
| methylsulfonyl | CS(=O)(=O)C1CCCO1 | CS(=O)(=O)C1CCC[OH+]1 | 8.414 |
| hydroxy | OC1CCCO1 | OC1CCC[OH+]1 | 8.550 |
| silyl | [SiH3]C1CCCO1 | [SiH3]C1CCC[OH+]1 | 8.621 |
| chloromethyl | ClCC1CCCO1 | ClCC1CCC[OH+]1 | 8.630 |
| carboxy | O=C(O)C1CCCO1 | O=C(O)C1CCC[OH+]1 | 8.656 |
| methyl | CC1CCCO1 | CC1CCC[OH+]1 | 8.717 |
| propynyl | CC#CC1CCCO1 | CC#CC1CCC[OH+]1 | 8.799 |
| hydroxymethyl | OCC1CCCO1 | OCC1CCC[OH+]1 | 8.891 |
| benzyl | c1ccc(CC2CCCO2)cc1 | c1ccc(CC2CCC[OH+]2)cc1 | 9.008 |
| 2-oxopropyl | CC(=O)CC1CCCO1 | CC(=O)CC1CCC[OH+]1 | 9.327 |